Effects of one substituent (calculated, isolated molecules, 298.15 K, machine-learned potential, ±2 kJ/mol)

**Bond dissociation enthalpy**

{"substituent": "2-furyl", "molecule": "N#CC(N)Cc1ccco1", "product": "N#CC(N)[CH]c1ccco1 + [H]", "bond_dissociation_enthalpy_kj_per_mol": 367}
{"substituent": "4-aminophenyl", "molecule": "N#CC(N)Cc1ccc(N)cc1", "product": "N#CC(N)[CH]c1ccc(N)cc1 + [H]", "bond_dissociation_enthalpy_kj_per_mol": 381}
{"substituent": "mercapto", "molecule": "N#CC(N)CS", "product": "N#CC(N)[CH]S + [H]", "bond_dissociation_enthalpy_kj_per_mol": 397}
{"substituent": "trimethylsilyl", "molecule": "C[Si](C)(C)CC(N)C#N", "product": "C[Si](C)(C)[CH]C(N)C#N + [H]", "bond_dissociation_enthalpy_kj_per_mol": 414}
{"substituent": "chloro", "molecule": "N#CC(N)CCl", "product": "N#CC(N)[CH]Cl + [H]", "bond_dissociation_enthalpy_kj_per_mol": 417}
{"substituent": "2-oxopropyl", "molecule": "CC(=O)CCC(N)C#N", "product": "CC(=O)C[CH]C(N)C#N + [H]", "bond_dissociation_enthalpy_kj_per_mol": 421}
{"substituent": "allyl", "molecule": "C=CCCC(N)C#N", "product": "C=CC[CH]C(N)C#N + [H]", "bond_dissociation_enthalpy_kj_per_mol": 422}
{"substituent": "methylsulfonyl", "molecule": "CS(=O)(=O)CC(N)C#N", "product": "CS(=O)(=O)[CH]C(N)C#N + [H]", "bond_dissociation_enthalpy_kj_per_mol": 431}

{"substituent": "mercapto", "molecule": "CC(C)CC(C)S", "product": "[CH2]C(S)CC(C)C + [H]", "bond_dissociation_enthalpy_kj_per_mol": 421}
{"substituent": "isopropyl", "molecule": "CC(C)CC(C)C(C)C", "product": "[CH2]C(CC(C)C)C(C)C + [H]", "bond_dissociation_enthalpy_kj_per_mol": 423}
{"substituent": "formyl", "molecule": "CC(C)CC(C)C=O", "product": "[CH2]C(C=O)CC(C)C + [H]", "bond_dissociation_enthalpy_kj_per_mol": 424}
{"substituent": "benzyl", "molecule": "CC(C)CC(C)Cc1ccccc1", "product": "[CH2]C(Cc1ccccc1)CC(C)C + [H]", "bond_dissociation_enthalpy_kj_per_mol": 425}
{"substituent": "azidocarbonyl", "molecule": "CC(C)CC(C)C(=O)N=[N+]=[N-]", "product": "[CH2]C(CC(C)C)C(=O)N=[N+]=[N-] + [H]", "bond_dissociation_enthalpy_kj_per_mol": 427}
{"substituent": "methoxycarbonyl", "molecule": "COC(=O)C(C)CC(C)C", "product": "[CH2]C(CC(C)C)C(=O)OC + [H]", "bond_dissociation_enthalpy_kj_per_mol": 428}
{"substituent": "sulfooxy", "molecule": "CC(C)CC(C)OS(=O)(=O)O", "product": "[CH2]C(CC(C)C)OS(=O)(=O)O + [H]", "bond_dissociation_enthalpy_kj_per_mol": 432}
{"substituent": "cyano", "molecule": "CC(C)CC(C)C#N", "product": "[CH2]C(C#N)CC(C)C + [H]", "bond_dissociation_enthalpy_kj_per_mol": 433}

**Deprotonation enthalpy**

{"substituent": "nitro", "molecule": "CN(C)COC(=O)NC[N+](=O)[O-]", "product": "CN(C)COC(=O)N[CH-][N+](=O)[O-]", "deprotonation_enthalpy_kj_per_mol": 1449}
{"substituent": "formyl", "molecule": "CN(C)COC(=O)NCC=O", "product": "CN(C)COC(=O)N[CH-]C=O", "deprotonation_enthalpy_kj_per_mol": 1468}
{"substituent": "acetyl", "molecule": "CC(=O)CNC(=O)OCN(C)C", "product": "CC(=O)[CH-]NC(=O)OCN(C)C", "deprotonation_enthalpy_kj_per_mol": 1482}
{"substituent": "carboxy", "molecule": "CN(C)COC(=O)NCC(=O)O", "product": "CN(C)COC(=O)N[CH-]C(=O)O", "deprotonation_enthalpy_kj_per_mol": 1505}
{"substituent": "methoxycarbonyl", "molecule": "COC(=O)CNC(=O)OCN(C)C", "product": "COC(=O)[CH-]NC(=O)OCN(C)C", "deprotonation_enthalpy_kj_per_mol": 1508}
{"substituent": "cyano", "molecule": "CN(C)COC(=O)NCC#N", "product": "CN(C)COC(=O)N[CH-]C#N", "deprotonation_enthalpy_kj_per_mol": 1508}
{"substituent": "methylsulfonyl", "molecule": "CN(C)COC(=O)NCS(C)(=O)=O", "product": "CN(C)COC(=O)N[CH-]S(C)(=O)=O", "deprotonation_enthalpy_kj_per_mol": 1509}
{"substituent": "carbamoyl", "molecule": "CN(C)COC(=O)NCC(N)=O", "product": "CN(C)COC(=O)N[CH-]C(N)=O", "deprotonation_enthalpy_kj_per_mol": 1539}